# Calculated geometry (gas phase, Å, at the energy minimum)

16
C4H5F2NO4
O 3.8824 0.5828 0.3862
O -0.0632 0.6928 1.1559
N 2.7669 0.4594 -0.0861
F -2.9684 -0.5666 0.9663
C 2.0001 -0.7373 0.4301
H 2.6094 -1.6037 0.2069
C -1.3891 -0.0960 -0.6916
H -2.5381 1.3190 0.5153
H -1.2044 0.5597 -1.5435
C -0.1889 -0.0184 0.2020
C -2.6345 0.3534 0.0258
O 2.2357 1.1848 -0.9014
F -3.6583 0.4121 -0.8618
H -1.5263 -1.1074 -1.0667
O 0.7886 -0.8646 -0.2339
H 1.8881 -0.5703 1.4963
SMILES: O=C(CC(F)F)OC[N+](=O)[O-]

18
C6H9BrO2
O -2.0928 -0.4033 0.4849
Br -2.0022 0.2515 -2.9515
H -3.2251 1.0217 -0.9398
C 1.1990 -0.1254 0.2117
C 0.0989 0.4014 1.1044
H -0.0166 -0.2391 1.9764
H 1.5992 -1.9732 -0.9568
C 2.3423 -0.8727 0.8317
O -1.2378 1.4106 -0.5516
C -1.2034 0.3903 0.3599
H -2.4451 2.4064 -1.8081
H 0.3238 1.4167 1.4307
C -2.3327 1.4042 -1.4195
H 3.3240 -0.7370 0.4054
H 2.3260 -1.0090 1.9031
H 0.6033 -2.2290 0.5455
H 1.4263 0.4949 -0.6435
C 1.3128 -1.6090 0.0173
SMILES: O=C(CC1CC1)OCBr

18
C6H9ClO2
H -0.1937 -3.1407 -0.0437
O -0.4857 2.0510 0.6009
H -0.4450 0.3946 -1.2985
H 0.2676 -1.5706 -2.6814
H -1.6300 2.1261 2.3202
C 0.0168 0.7988 0.7262
H 1.2128 0.8531 -1.0029
H 0.0550 2.6918 2.4892
H 1.5998 -1.4346 0.1074
H 1.4000 -2.8036 -1.9699
C -0.8134 2.6551 1.8409
C 0.7748 -1.2097 -0.5525
O 0.1445 0.2529 1.7895
H -1.3163 -1.9061 -0.7690
Cl -1.3334 4.3001 1.4965
C 0.3945 0.2394 -0.6188
C 0.6518 -2.0474 -1.7915
C -0.3000 -2.2503 -0.6428
SMILES: O=C(CC1CC1)OCCl

18
C6H9FO2
H -1.0678 -0.3239 3.2784
H -1.6065 0.6038 -1.7439
C -0.7241 1.2120 -1.8813
O -0.1472 -1.3445 1.7529
H 1.4730 -0.9426 -0.2781
H 0.9879 1.2867 -3.3016
H -0.9114 2.2704 -1.9678
H 1.1770 1.5583 -0.8280
C 0.5305 0.7718 -1.1891
C 0.0657 -0.1734 1.0768
C -0.4590 -1.2064 3.1083
H -0.1858 -1.2062 -0.7511
C 0.4102 0.6235 -2.6774
H 0.2817 -0.3738 -3.0722
O -0.0709 0.9065 1.5749
H -0.9435 -2.1294 3.4076
C 0.4939 -0.4606 -0.3353
F 0.6960 -1.0721 3.8268
SMILES: O=C(CC1CC1)OCF